Bond dissociation enthalpy by substituent (calculated, gas phase, 298.15 K, machine-learned potential, ±2 kJ/mol)

substituent          molecule                   product                             bond dissociation enthalpy (kJ/mol)
vinyl                C=CCC(=O)NCC(=O)O          C=C[CH]C(=O)NCC(=O)O + [H]          344.4
dimethylamino        CN(C)CC(=O)NCC(=O)O        CN(C)[CH]C(=O)NCC(=O)O + [H]        373.4
acetoxy              CC(=O)OCC(=O)NCC(=O)O      CC(=O)O[CH]C(=O)NCC(=O)O + [H]      388.2
carbamoyl            NC(=O)CC(=O)NCC(=O)O       NC(=O)[CH]C(=O)NCC(=O)O + [H]       389.2
chloro               O=C(O)CNC(=O)CCl           O=C(O)CNC(=O)[CH]Cl + [H]           389.4
methyl               CCC(=O)NCC(=O)O            C[CH]C(=O)NCC(=O)O + [H]            391.1
benzyl               O=C(O)CNC(=O)CCc1ccccc1    O=C(O)CNC(=O)[CH]Cc1ccccc1 + [H]    398.0
cyanomethyl          N#CCCC(=O)NCC(=O)O         N#CC[CH]C(=O)NCC(=O)O + [H]         401.4
phosphonooxy         O=C(O)CNC(=O)COP(=O)(O)O   O=C(O)CNC(=O)[CH]OP(=O)(O)O + [H]   405.1
dimethoxyphosphoryl  COP(=O)(CC(=O)NCC(=O)O)OC  COP(=O)([CH]C(=O)NCC(=O)O)OC + [H]  408.1
H                    CC(=O)NCC(=O)O             [CH2]C(=O)NCC(=O)O + [H]            412.4
methylsulfonyl       CS(=O)(=O)CC(=O)NCC(=O)O   CS(=O)(=O)[CH]C(=O)NCC(=O)O + [H]   419.5

substituent      molecule                             product                                    bond dissociation enthalpy (kJ/mol)
aminomethyl      NCc1cccc(C(=O)NCC(=O)O)c1            NCc1cccc([C]=O)c1 + [NH]CC(=O)O            401.1
carboxy          O=C(O)CNC(=O)c1cccc(C(=O)O)c1        [NH]CC(=O)O + O=[C]c1cccc(C(=O)O)c1        402.7
ethyl            CCc1cccc(C(=O)NCC(=O)O)c1            CCc1cccc([C]=O)c1 + [NH]CC(=O)O            404.5
amino            Nc1cccc(C(=O)NCC(=O)O)c1             Nc1cccc([C]=O)c1 + [NH]CC(=O)O             404.7
dimethylamino    CN(C)c1cccc(C(=O)NCC(=O)O)c1         CN(C)c1cccc([C]=O)c1 + [NH]CC(=O)O         404.8
methoxycarbonyl  COC(=O)c1cccc(C(=O)NCC(=O)O)c1       COC(=O)c1cccc([C]=O)c1 + [NH]CC(=O)O       405.4
hydroxymethyl    O=C(O)CNC(=O)c1cccc(CO)c1            [NH]CC(=O)O + O=[C]c1cccc(CO)c1            405.4
ethynyl          C#Cc1cccc(C(=O)NCC(=O)O)c1           C#Cc1cccc([C]=O)c1 + [NH]CC(=O)O           406.4
hydroxy          O=C(O)CNC(=O)c1cccc(O)c1             [NH]CC(=O)O + O=[C]c1cccc(O)c1             406.6
chloro           O=C(O)CNC(=O)c1cccc(Cl)c1            [NH]CC(=O)O + O=[C]c1cccc(Cl)c1            406.7
methylsulfonyl   CS(=O)(=O)c1cccc(C(=O)NCC(=O)O)c1    CS(=O)(=O)c1cccc([C]=O)c1 + [NH]CC(=O)O    409.6
nitro            O=C(O)CNC(=O)c1cccc([N+](=O)[O-])c1  [NH]CC(=O)O + O=[C]c1cccc([N+](=O)[O-])c1  410.2

substituent      molecule                    product                              bond dissociation enthalpy (kJ/mol)
hydroxy          CCc1cccc(C(=O)CO)c1         CCc1cccc(C(=O)[CH]O)c1 + [H]         337.6
ethynyl          C#CCC(=O)c1cccc(CC)c1       C#C[CH]C(=O)c1cccc(CC)c1 + [H]       358.2
cyclopropyl      CCc1cccc(C(=O)CC2CC2)c1     CCc1cccc(C(=O)[CH]C2CC2)c1 + [H]     367.7
formyl           CCc1cccc(C(=O)CC=O)c1       CCc1cccc(C(=O)[CH]C=O)c1 + [H]       376.7
acetoxy          CCc1cccc(C(=O)COC(C)=O)c1   CCc1cccc(C(=O)[CH]OC(C)=O)c1 + [H]   378.8
fluoro           CCc1cccc(C(=O)CF)c1         CCc1cccc(C(=O)[CH]F)c1 + [H]         379.9
methyl           CCC(=O)c1cccc(CC)c1         C[CH]C(=O)c1cccc(CC)c1 + [H]         383.1
acetyl           CCc1cccc(C(=O)CC(C)=O)c1    CCc1cccc(C(=O)[CH]C(C)=O)c1 + [H]    386.7
tert-butyl       CCc1cccc(C(=O)CC(C)(C)C)c1  CCc1cccc(C(=O)[CH]C(C)(C)C)c1 + [H]  386.8
hydroxymethyl    CCc1cccc(C(=O)CCO)c1        CCc1cccc(C(=O)[CH]CO)c1 + [H]        393.4
methoxycarbonyl  CCc1cccc(C(=O)CC(=O)OC)c1   CCc1cccc(C(=O)[CH]C(=O)OC)c1 + [H]   401.3
trifluoromethyl  CCc1cccc(C(=O)CC(F)(F)F)c1  CCc1cccc(C(=O)[CH]C(F)(F)F)c1 + [H]  411.7